**Tautomeric equilibria (calculated, isolated molecules, 298.15 K, from a machine-learned potential, ±0.014 eV)**

tautomer A: tautomer B | ΔH (A to B) (eV) | ΔG (A to B) (eV) | B at equilibrium (%)
NCC(=O)CBr: NCC(O)=CBr | 0.309 | 0.348 | <1
NCC(=O)CBr: N=CC(O)CBr | 0.188 | 0.242 | <1
NCC(=O)CBr: NC=C(O)CBr | 0.143 | 0.181 | <1
NCC(=O)CC1CC1: N=CC(O)CC1CC1 | 0.312 | 0.354 | <1
NCC(=O)CC1CC1: NCC(O)=CC1CC1 | 0.322 | 0.357 | <1
NCC(=O)CC1CC1: NC=C(O)CC1CC1 | 0.256 | 0.285 | <1
NCC(=O)CCl: NCC(O)=CCl | 0.260 | 0.301 | <1
NCC(=O)CCl: N=CC(O)CCl | 0.159 | 0.215 | <1
NCC(=O)CCl: NC=C(O)CCl | 0.144 | 0.184 | <1
NCC(=O)CF: NCC(O)=CF | 0.408 | 0.448 | <1
NCC(=O)CF: NC=C(O)CF | 0.204 | 0.243 | <1
NCC(=O)CF: N=CC(O)CF | 0.217 | 0.271 | <1
NCC(=O)Cc1ccc(Cl)cc1: NC=C(O)Cc1ccc(Cl)cc1 | 0.315 | 0.338 | <1
NCC(=O)Cc1ccc(Cl)cc1: NCC(O)=Cc1ccc(Cl)cc1 | 0.209 | 0.256 | <1
NCC(=O)Cc1ccc(Cl)cc1: N=CC(O)Cc1ccc(Cl)cc1 | 0.283 | 0.335 | <1
NCC(=O)Oc1ccccc1: NC=C(O)Oc1ccccc1 | 0.962 | 0.985 | <1
NCC(=O)Oc1ccccc1: N=CC(O)Oc1ccccc1 | 0.775 | 0.823 | <1
NCCC(=O)CCl: NCCC(O)=CCl | 0.302 | 0.346 | <1
NCCC(=O)CCl: NCC=C(O)CCl | 0.263 | 0.297 | <1
NCCC(=O)CF: NCC=C(O)CF | 0.237 | 0.277 | <1
NCCC(=O)CF: NCCC(O)=CF | 0.386 | 0.429 | <1